Molecules in contact (computed, gas phase, best geometry found, against the relaxed molecules far apart, ±0.1 kcal/mol)

{"pair": "C/C=C/C(C)C with CN (methylamine)", "binding_energy_kcal_per_mol": 3.1, "closest_contact": "C···H 2.57 Å"}
{"pair": "CC(C)=O (acetone) with O=C=O (carbon dioxide)", "binding_energy_kcal_per_mol": 3.3, "closest_contact": "H···O 2.61 Å"}
{"pair": "C[C@@H](O)C(F)F with CBr (bromomethane)", "binding_energy_kcal_per_mol": 3.7, "closest_contact": "F···H 2.36 Å"}
{"pair": "C=C(C)CCF with c1ccoc1 (furan)", "binding_energy_kcal_per_mol": 3.7, "closest_contact": "H···H 2.70 Å"}
{"pair": "CO[C@@H](O)CN with CN(C)C (trimethylamine)", "binding_energy_kcal_per_mol": 5.0, "closest_contact": "H···N 1.81 Å"}
{"pair": "CS[C@@H](C)Br with N#Cc1ccccc1 (benzonitrile)", "binding_energy_kcal_per_mol": 5.6, "closest_contact": "H···N 2.54 Å"}
{"pair": "FC(F)F (fluoroform) with O=c1cccc[nH]1 (2-pyridone)", "binding_energy_kcal_per_mol": 6.9, "closest_contact": "F···H 2.13 Å"}
{"pair": "COCC[SiH3] with c1cc[nH]c1 (pyrrole)", "binding_energy_kcal_per_mol": 7.1, "closest_contact": "O···H 1.96 Å"}
{"pair": "ClCCCCl with O=c1cc[nH]c(=O)[nH]1 (uracil)", "binding_energy_kcal_per_mol": 7.3, "closest_contact": "Cl···H 2.40 Å"}
{"pair": "C#C[C@@H](O)Cl with Oc1ccccc1 (phenol)", "binding_energy_kcal_per_mol": 9.2, "closest_contact": "H···O 1.94 Å"}
{"pair": "NC(N)=[NH2+] (guanidinium) with c1ccccc1 (benzene)", "binding_energy_kcal_per_mol": 14.2, "closest_contact": "H···C 2.33 Å"}
{"pair": "NC=O (formamide) with O=c1cccc[nH]1 (2-pyridone)", "binding_energy_kcal_per_mol": 17.8, "closest_contact": "O···H 1.78 Å"}